Bond strengths of COCOC(=O)C(O)N(C)C, computed (gas phase, 298.15 K, some bonds left out, ±0.5 kcal/mol):

bond: radicals formed; bond dissociation enthalpy (kcal/mol)
C-O: methyl radical ([CH3]) + CN(C)C(O)C(=O)OC[O]; 83.0
C-O: methoxy radical (C[O]) + [CH2]OC(=O)C(O)N(C)C; 89.2
C-O: COC[O] + CN(C)C(O)[C]=O; 97.5
C-C: COCO[C]=O + CN(C)[CH]O; 86.0
C-O: COCOC(=O)[CH]N(C)C + hydroxyl radical ([OH]); 80.6
C-N: COCOC(=O)[CH]O + C[N]C; 68.0
C-N: C[N]C(O)C(=O)OCOC + methyl radical ([CH3]); 81.0
C-H: [CH2]OCOC(=O)C(O)N(C)C + hydrogen atom ([H]); 97.3
C-H: CO[CH]OC(=O)C(O)N(C)C + hydrogen atom ([H]); 98.9
C-H: COCOC(=O)[C](O)N(C)C + hydrogen atom ([H]); 80.7
O-H: COCOC(=O)C([O])N(C)C + hydrogen atom ([H]); 111.1
C-H: [CH2]N(C)C(O)C(=O)OCOC + hydrogen atom ([H]); 94.5